Vibrations of O=C=C(CF)CCO, C5H7FO2 (calculated, isolated molecules, harmonic)

Harmonic vibrations (cm^-1): 47, 99, 147, 162, 186, 279, 341, 454, 502, 525, 581, 668, 757, 875, 946, 961, 1006, 1060, 1105, 1210, 1238, 1250, 1289, 1363, 1393, 1404, 1434, 1443, 1470, 1506, 1509, 2182, 3020, 3035, 3077, 3088, 3098, 3141, 3806
Zero-point energy: 73.8 kcal/mol
Entropy at 298.15 K (vibrations below 60 cm^-1 counted as 60): 381.1 J/(mol K)
Rotational constants (GHz): 2.811, 1.458, 1.076